**Torsional profiles of C#CC=C=CCC1CC1, computed (isolated molecules, the rest relaxed at each angle, atoms numbered as in the SMILES, hydrogens last, machine-learned potential, ±0.4 kJ/mol)**

C4-C5-C6-C7 angle (degrees): torsional energy (kJ/mol)
0: 0
15: 1
30: 4
45: 7
60: 8
75: 7
90: 4
105: 2
120: 1
135: 2
150: 4
165: 7
180: 9
195: 7
210: 4
225: 2
240: 1
255: 2
270: 4
285: 7
300: 8
315: 7
330: 4
345: 1